Relaxed molecules, calculated positions (Å). Atoms in the order of the SMILES, hydrogens last

{"atoms": ["C", "C", "C", "B", "O", "O", "H", "H", "H", "H", "H", "H", "H"],
 "positions": [[0.408, 0.493, -1.621], [0.165, 0.367, -0.31], [0.389, 1.508, 0.643], [-0.36, -0.993, 0.25], [-0.597, -1.068, 1.597], [-0.558, -2.036, -0.612], [0.773, 1.422, -2.045], [0.245, -0.333, -2.3], [0.738, 2.397, 0.12], [-0.529, 1.756, 1.176], [1.125, 1.242, 1.401], [-0.914, -1.915, 1.91], [-0.884, -2.841, -0.209]]}

Bonds of each atom but hydrogen, with their lengths:
C1: C2 1.339, H7 1.084, H8 1.082
C2: C1 1.339, C3 1.503, B4 1.562
C3: C2 1.503, H9 1.089, H10 1.090, H11 1.090
B4: C2 1.562, O5 1.370, O6 1.368
O5: B4 1.370, H12 0.957
O6: B4 1.368, H13 0.957

Double bond: C1=C2

SMILES: C=C(C)B(O)O

---

{"atoms": ["C", "S", "O", "C", "C", "N", "O", "C", "C", "C", "C", "C", "N", "C", "C", "H", "H", "H", "H", "H", "H", "H", "H", "H", "H"],
 "positions": [[1.474, 1.996, 0.687], [2.754, 0.734, 0.693], [2.997, 0.344, -0.72], [1.798, -0.626, 1.451], [1.078, -1.446, 0.399], [0.63, -2.796, 0.906], [0.782, -2.962, 2.088], [-0.146, -0.798, -0.193], [-0.149, -0.387, -1.525], [-1.262, 0.247, -2.059], [-2.383, 0.467, -1.258], [-3.533, 1.132, -1.804], [-4.459, 1.671, -2.242], [-2.393, 0.045, 0.073], [-1.275, -0.585, 0.598], [1.214, 2.232, 1.718], [0.606, 1.663, 0.126], [1.921, 2.866, 0.212], [2.53, -1.252, 1.96], [1.128, -0.21, 2.203], [1.77, -1.681, -0.412], [0.736, -0.534, -2.126], [-1.265, 0.577, -3.088], [-3.27, 0.212, 0.681], [-1.285, -0.913, 1.629]]}

Bonds of each atom but hydrogen, with their lengths:
C1: S2 1.798, H16 1.089, H17 1.086, H18 1.087
S2: C1 1.798, O3 1.486, C4 1.827
O3: S2 1.486
C4: S2 1.827, C5 1.516, H19 1.089, H20 1.090
C5: C4 1.516, N6 1.510, C8 1.506, H21 1.092
N6: C5 1.510, O7 1.203
O7: N6 1.203
C8: C5 1.506, C9 1.394, C15 1.395
C9: C8 1.394, C10 1.388, H22 1.080
C10: C9 1.388, C11 1.395, H23 1.081
C11: C10 1.395, C12 1.436, C14 1.396
C12: C11 1.436, N13 1.158
N13: C12 1.158
C14: C11 1.396, C15 1.387, H24 1.080
C15: C8 1.395, C14 1.387, H25 1.082

Double bonds: S2=O3, N6=O7
Triple bond: C12#N13
Aromatic bonds: C8:C9, C8:C15, C9:C10, C10:C11, C11:C14, C14:C15

SMILES: C[S@](=O)C[C@@H](N=O)c1ccc(C#N)cc1

---

{"atoms": ["C", "P", "C", "C", "C", "O", "O", "C", "C", "C", "C", "O", "H", "H", "H", "H", "H", "H", "H", "H", "H", "H", "H", "H", "H"],
 "positions": [[0.786, 1.869, 0.646], [1.355, 0.699, -0.648], [3.088, 0.459, -0.1], [0.623, -0.924, -0.054], [0.724, -1.093, 1.442], [1.702, -1.295, 2.104], [-0.5, -0.951, 2.009], [-1.504, -0.717, 1.016], [-0.879, -1.11, -0.325], [-1.44, -0.365, -1.506], [-2.831, 0.081, -1.546], [-1.767, 1.012, -1.319], [1.326, 2.805, 0.502], [0.979, 1.511, 1.659], [-0.276, 2.074, 0.515], [3.551, -0.333, -0.688], [3.164, 0.208, 0.957], [3.627, 1.384, -0.299], [1.23, -1.69, -0.534], [-2.369, -1.32, 1.279], [-1.774, 0.338, 1.031], [-1.062, -2.174, -0.5], [-0.946, -0.564, -2.451], [-3.474, -0.093, -0.691], [-3.332, 0.187, -2.499]]}

Bonds of each atom but hydrogen, with their lengths:
C1: P2 1.835, H13 1.090, H14 1.092, H15 1.090
P2: C1 1.835, C3 1.833, C4 1.877
C3: P2 1.833, H16 1.090, H17 1.089, H18 1.089
C4: P2 1.877, C5 1.509, C9 1.538, H19 1.089
C5: C4 1.509, O6 1.198, O7 1.356
O6: C5 1.198
O7: C5 1.356, C8 1.431
C8: O7 1.431, C9 1.531, H20 1.087, H21 1.089
C9: C4 1.538, C8 1.531, C10 1.505, H22 1.094
C10: C9 1.505, C11 1.461, O12 1.428, H23 1.085
C11: C10 1.461, O12 1.432, H24 1.084, H25 1.082
O12: C10 1.428, C11 1.432

Double bond: C5=O6

SMILES: CP(C)[C@H]1C(=O)OC[C@H]1[C@H]1CO1